Computed deprotonation enthalpies (gas phase, 298.15 K, machine-learned potential, ±1.9 kJ/mol)

O=C(CCc1ccccc1)C[N+](=O)[O-]:

ion formed	atom	deprotonation enthalpy (kJ/mol)
O=C([CH-][N+](=O)[O-])CCc1ccccc1	C	1373
O=C([CH-]Cc1ccccc1)C[N+](=O)[O-]	C	1445

O=C(CCc1ccccc1)Cc1ccccc1:

ion formed	atom	deprotonation enthalpy (kJ/mol)
O=C([CH-]c1ccccc1)CCc1ccccc1	C	1454
O=C([CH-]Cc1ccccc1)Cc1ccccc1	C	1497

O=C(CCl)CC1CC1:

ion formed	atom	deprotonation enthalpy (kJ/mol)
O=C([CH-]Cl)CC1CC1	C	1485
O=C([CH-]C1CC1)CCl	C	1488

O=C(CCl)COO:

ion formed	atom	deprotonation enthalpy (kJ/mol)
O=C([CH-]Cl)COO	C	1425
O=C(CCl)CO[O-]	O	1462

O=C(CCl)C[N+](=O)[O-]:

ion formed	atom	deprotonation enthalpy (kJ/mol)
O=C([CH-][N+](=O)[O-])CCl	C	1355
O=C([CH-]Cl)C[N+](=O)[O-]	C	1432

O=C(CF)CC1CC1:

ion formed	atom	deprotonation enthalpy (kJ/mol)
O=C([CH-]C1CC1)CF	C	1499
O=C([CH-]F)CC1CC1	C	1518

O=C(CF)CCc1ccccc1:

ion formed	atom	deprotonation enthalpy (kJ/mol)
O=C([CH-]Cc1ccccc1)CF	C	1480
O=C([CH-]F)CCc1ccccc1	C	1508

O=C(CF)CCl:

ion formed	atom	deprotonation enthalpy (kJ/mol)
O=C([CH-]Cl)CF	C	1459
O=C([CH-]F)CCl	C	1489